Geometry (computed, isolated molecules, Å, at the energy minimum):

29
C13H9N3O4
N 0.09 -2.07 -0.02
H 2.94 3.69 1.27
C -2.35 -0.95 -1.29
H 4.15 1.28 1.87
N 3.28 0.91 1.52
N -2.38 -2.21 -1.88
C 2.97 -0.42 1.44
H -4.00 0.17 -0.28
C 0.95 3.56 0.46
H 1.78 -2.75 0.92
C -1.13 -0.12 -1.25
H -4.05 -3.52 -2.04
C -3.61 -2.59 -1.73
H 0.82 4.63 0.36
H 3.67 -1.18 1.74
C 0.02 1.34 0.18
C 2.13 3.04 0.96
O -0.17 -3.42 -0.24
O -4.40 -1.71 -1.09
C 1.21 0.76 0.66
C -3.58 -0.66 -0.80
H -1.03 3.12 -0.30
C 1.18 -1.89 0.62
C 1.71 -0.57 0.91
C -0.10 2.71 0.07
H -0.88 -3.36 -0.89
O -1.10 0.57 -0.08
O -0.33 -0.01 -2.13
C 2.23 1.66 1.05

Structure: O=C(Oc1cccc2[nH]cc(/C=N/O)c12)c1cocn1

29
C13H9N3O4
C 1.26 -0.05 -0.67
C 2.62 -0.02 -1.04
N -3.15 -0.55 1.02
C 0.93 -0.66 0.54
C -0.93 0.78 -1.75
H -1.59 2.38 -4.17
C 1.45 1.01 -2.65
O -0.90 1.97 -3.64
C 0.51 0.62 -1.72
C -4.33 -0.44 1.51
H -5.27 -0.48 0.99
O -0.42 -0.71 0.85
H -1.51 0.32 -0.96
O -0.16 -0.23 3.06
C 1.91 -1.24 1.33
N 2.70 0.63 -2.25
H 4.00 -1.64 1.55
N -1.66 1.39 -2.61
C 3.25 -1.19 0.92
H 1.64 -1.71 2.26
C -0.85 -0.44 2.10
C -3.09 -0.22 3.23
H 4.67 -0.55 -0.57
H -2.87 -0.07 4.27
C 3.63 -0.58 -0.26
C -2.32 -0.41 2.13
H 3.54 0.81 -2.76
H 1.30 1.54 -3.58
O -4.39 -0.24 2.85

Structure: O=C(Oc1cccc2[nH]cc(/C=N\O)c12)c1cocn1

33
C14H12N4O3
H 1.66 -0.94 -4.43
H 3.45 0.86 0.94
N -3.58 -1.27 0.80
C 2.81 -0.95 -2.62
C -1.34 -1.04 0.13
C 1.75 -0.47 0.90
C -3.59 1.87 1.06
O -0.83 -0.15 -0.74
C 1.64 -0.84 -3.36
H -0.50 -0.50 -3.28
N -1.20 2.53 2.20
H -5.32 -1.44 1.39
C -2.56 0.96 1.19
O -0.90 -2.12 0.39
H 3.68 -0.56 1.95
C 0.42 -0.60 -2.72
H -4.02 3.94 1.46
N -1.39 1.30 1.75
C 1.55 -0.57 -0.58
C -2.59 -0.45 0.73
C -3.31 3.14 1.53
C 2.76 -0.82 -1.24
C 3.87 -0.91 -0.22
H 1.48 -1.42 1.37
H 4.09 -1.96 -0.01
H 3.75 -1.14 -3.12
C 3.26 -0.21 1.01
H -4.54 1.61 0.62
C 0.39 -0.47 -1.34
O -4.71 -0.70 1.36
H 4.79 -0.44 -0.56
H 1.14 0.31 1.36
N -2.14 3.45 2.08

Structure: O=C(Oc1cccc2c1CCC2)/C(=N/O)c1ccnnn1

31
C12H12N4O2S
C 0.24 -2.50 2.36
C -0.37 -1.26 -0.48
H 0.36 -3.73 0.61
H -1.06 -2.10 -0.56
C -2.23 0.44 2.40
H 0.32 -3.32 3.07
C 0.99 -1.77 0.01
C 0.72 1.67 -1.31
O 1.53 1.58 -0.43
N 2.33 2.48 -4.35
O -0.59 1.50 -1.25
H -2.66 0.16 3.35
C -2.32 1.75 1.95
S -1.55 -2.19 2.27
N 0.28 2.03 -3.70
N 1.11 1.98 -2.63
C 0.90 -2.88 1.04
H 1.57 -0.93 0.41
C -1.58 -0.54 1.64
H -0.27 -0.85 -1.48
C -1.10 1.11 0.01
H -2.83 2.49 2.54
N 1.01 2.32 -4.71
H -1.78 3.11 0.36
H 3.22 2.30 -2.42
H 1.91 -3.23 1.27
H 0.71 -1.62 2.80
C -1.01 -0.22 0.40
C -1.74 2.10 0.74
H 1.54 -2.15 -0.85
C 2.36 2.27 -3.06

Structure: O=C(Oc1cccc2c1CCCCS2)n1cnnn1